Computed positions (Å), relaxed molecules. Atoms in no particular order

H1: at (3.437, 2.388, 1.164)
H2: at (0.691, 2.204, -1.154)
H3: at (-1.610, -1.946, 1.013)
C4: at (1.698, 1.182, 1.111)
C5: at (-0.286, -0.328, 0.999)
S6: at (-1.687, -1.157, -1.248)
O7: at (1.993, 0.658, 2.166)
H8: at (-1.690, -3.567, -1.166)
C9: at (0.085, 1.412, -0.741)
H10: at (2.903, 1.983, -0.482)
H11: at (-3.230, -2.880, -0.578)
H12: at (-0.057, -0.510, 2.040)
H13: at (-0.836, 1.188, -1.256)
C14: at (-1.161, -1.165, 0.414)
H15: at (2.031, 3.199, 0.443)
C16: at (-2.438, -2.793, -1.317)
C17: at (0.453, 0.768, 0.382)
H18: at (-2.868, -2.897, -2.310)
C19: at (2.574, 2.258, 0.518)

Bonds of each atom but hydrogen, with their lengths:
C4: O7 1.214, C17 1.501, C19 1.509
C5: H12 1.081, C14 1.345, C17 1.459
S6: C14 1.743, C16 1.801
O7: C4 1.214
C9: H2 1.079, H13 1.079, C17 1.346
C14: H3 1.082, C5 1.345, S6 1.743
C16: S6 1.801, H8 1.087, H11 1.087, H18 1.087
C17: C4 1.501, C5 1.459, C9 1.346
C19: H1 1.086, C4 1.509, H10 1.088, H15 1.089

Double bonds: C4=O7, C5=C14, C9=C17

C5=C14 Z: C17 and S6 on the same side

SMILES: C=C(/C=C\SC)C(C)=O

Atoms in the order of the SMILES: C9, C17, C5, C14, S6, C16, C4, C19, O7

---

C1: at (1.369, 0.544, -1.440)
C2: at (0.041, 0.828, -1.596)
C3: at (-0.800, -1.300, 2.724)
S4: at (1.679, -0.272, 0.028)
C5: at (-0.434, -0.813, 1.681)
H6: at (-0.361, 1.338, -2.458)
C7: at (0.011, -0.244, 0.463)
H8: at (-1.133, -1.723, 3.638)
H9: at (2.180, 0.768, -2.113)
C10: at (-0.741, 0.377, -0.504)
H11: at (-1.809, 0.496, -0.422)

Bonds of each atom but hydrogen, with their lengths:
C1: C2 1.367, S4 1.708, H9 1.077
C2: C1 1.367, H6 1.079, C10 1.417
C3: C5 1.208, H8 1.061
S4: C1 1.708, C7 1.724
C5: C3 1.208, C7 1.416
C7: S4 1.724, C5 1.416, C10 1.373
C10: C2 1.417, C7 1.373, H11 1.078

Triple bond: C3#C5
Aromatic bonds: C1:C2, C1:S4, C2:C10, S4:C7, C7:C10

SMILES: C#Cc1cccs1

Atoms in the order of the SMILES: C3, C5, C7, C10, C2, C1, S4